Calculated positions (Å) and forces (eV/Å, ±0.009), distorted molecules. Atoms in the order of the SMILES, hydrogens last

# CS(=O)(=O)[C@@H]1N[C@H]1c1ccco1

Energy above the relaxed shape: 0.271 eV

{"atoms": ["C", "S", "O", "O", "C", "N", "C", "C", "C", "C", "C", "O", "H", "H", "H", "H", "H", "H", "H", "H", "H"],
 "positions": [[-2.741, -0.294, -2.371], [-2.334, 0.049, -0.689], [-2.845, -1.024, 0.118], [-2.688, 1.407, -0.408], [-0.535, -0.037, -0.721], [0.012, -1.418, -0.514], [0.026, -0.483, 0.626], [1.315, 0.069, 1.048], [1.877, 0.229, 2.272], [3.156, 0.833, 2.047], [3.263, 0.99, 0.707], [2.147, 0.532, 0.077], [-3.826, -0.258, -2.432], [-2.376, -1.284, -2.631], [-2.3, 0.472, -3.004], [-0.063, 0.597, -1.324], [-0.738, -2.087, -0.349], [-0.663, -0.692, 1.434], [1.436, -0.048, 3.213], [3.891, 1.11, 2.781], [4.028, 1.391, 0.068]],
 "forces": [[-0.116, -0.038, 0.031], [0.708, 0.369, -0.428], [0.261, 0.042, -0.016], [-0.132, 0.039, 0.064], [-2.788, -4.282, 4.053], [0.329, 0.889, -0.076], [0.01, 0.33, -1.111], [0.017, -0.112, 0.048], [0.027, 0.015, 0.046], [-0.003, -0.003, 0.016], [0.038, 0.016, -0.026], [-0.004, -0.008, 0.018], [-0.002, -0.006, -0.031], [-0.001, 0.001, -0.003], [0.006, 0.003, 0.016], [1.931, 2.369, -2.338], [-0.158, 0.229, -0.15], [-0.109, 0.147, -0.101], [0.004, 0.003, -0.017], [-0.006, 0.0, -0.006], [-0.012, -0.005, 0.01]]}

# F/N=C/C=C/C(F)(F)F

Energy above the relaxed shape: 2.114 eV

{"atoms": ["F", "N", "C", "C", "C", "C", "F", "F", "F", "H", "H", "H"],
 "positions": [[2.433, 1.767, -2.47], [1.044, 1.384, -2.098], [1.205, 0.741, -0.897], [-0.029, 0.275, -0.514], [-0.005, -0.467, 0.745], [-1.452, -0.945, 1.369], [-2.494, -0.658, 0.617], [-1.536, -0.35, 2.538], [-1.324, -2.301, 1.423], [2.115, 0.811, -0.5], [-1.059, 0.348, -1.098], [0.834, -0.644, 1.213]],
 "forces": [[-1.517, -0.097, 0.227], [2.931, -1.227, 2.309], [-3.432, 3.417, -7.442], [-3.237, -3.954, 5.234], [-7.848, 2.876, -5.903], [4.898, -0.035, -2.199], [-0.014, 0.062, 0.258], [-0.885, -0.683, 0.628], [-0.968, 0.835, 0.937], [3.314, -0.436, 2.113], [2.762, 0.209, 1.146], [3.996, -0.967, 2.693]]}

# C[S@@](=O)[C@H](O)CC=O

Energy above the relaxed shape: 0.222 eV

{"atoms": ["C", "S", "O", "C", "O", "C", "C", "O", "H", "H", "H", "H", "H", "H", "H", "H"],
 "positions": [[1.432, 0.978, -1.588], [0.855, -0.53, -0.854], [1.994, -1.15, -0.138], [-0.089, 0.271, 0.567], [0.956, 0.607, 1.51], [-1.093, -0.67, 1.135], [-2.282, -0.844, 0.201], [-2.407, -0.249, -0.812], [2.173, 0.726, -2.369], [1.893, 1.595, -0.805], [0.62, 1.557, -2.024], [-0.556, 1.185, 0.152], [1.633, -0.05, 1.347], [-0.641, -1.66, 1.278], [-1.424, -0.358, 2.098], [-3.028, -1.546, 0.47]],
 "forces": [[0.758, 0.757, -0.106], [-1.168, -0.186, -0.031], [0.52, -0.11, 0.208], [1.643, 1.164, 0.111], [-1.981, 0.47, -0.738], [-0.153, -1.057, -1.062], [1.205, -0.208, 1.632], [-0.075, 1.392, -2.13], [-0.406, 0.047, 0.471], [0.052, -0.268, -0.181], [-0.175, -0.298, -0.066], [0.307, -0.408, 0.422], [0.724, -0.665, -0.099], [-0.035, 0.049, 0.05], [-0.294, 0.392, 0.802], [-0.922, -1.074, 0.715]]}

# C=CCS/C=C/C#CC

Energy above the relaxed shape: 0.442 eV

{"atoms": ["C", "C", "C", "S", "C", "C", "C", "C", "C", "H", "H", "H", "H", "H", "H", "H", "H", "H", "H"],
 "positions": [[1.317, -2.11, 2.02], [0.26, -1.677, 2.653], [0.106, -0.184, 3.05], [-1.364, 0.569, 2.144], [-0.716, 0.453, 0.482], [-1.096, 1.365, -0.427], [-0.702, 1.231, -1.811], [-0.347, 1.178, -2.964], [0.05, 1.029, -4.395], [2.135, -1.441, 1.74], [1.424, -3.109, 1.767], [-0.587, -2.304, 2.854], [-0.198, -0.107, 4.062], [0.973, 0.367, 2.846], [-0.079, -0.369, 0.282], [-1.819, 2.21, -0.224], [-0.234, 1.856, -4.949], [1.16, 1.005, -4.43], [-0.306, 0.105, -4.762]],
 "forces": [[1.358, 1.106, -0.423], [-0.997, 2.507, 0.828], [-2.009, -2.126, -1.426], [1.263, -0.542, -0.305], [-1.235, 1.307, 1.292], [-0.651, 0.483, -1.076], [-0.055, 0.218, 0.729], [0.075, -0.137, -1.036], [1.884, -0.453, 2.713], [-0.249, -0.189, 0.211], [0.16, -1.69, -0.53], [-0.187, -0.254, 0.226], [-0.083, 0.162, 1.06], [1.159, 0.793, -0.237], [0.492, -0.572, -0.301], [1.051, -1.13, 0.116], [-0.875, 1.397, -1.179], [-0.592, -0.1, -0.034], [-0.51, -0.782, -0.629]]}

# CS(=O)(=O)/C=C/C=C/C=C\C(=O)O

Energy above the relaxed shape: 2.320 eV

{"atoms": ["C", "S", "O", "O", "C", "C", "C", "C", "C", "C", "C", "O", "O", "H", "H", "H", "H", "H", "H", "H", "H", "H", "H"],
 "positions": [[-2.416, -3.662, -1.488], [-2.63, -1.838, -1.749], [-4.13, -1.708, -1.712], [-1.894, -1.504, -2.856], [-1.982, -1.108, -0.231], [-0.88, -0.38, -0.421], [-0.346, 0.243, 0.699], [0.817, 1.072, 0.562], [1.321, 1.733, 1.769], [2.459, 2.447, 1.88], [3.373, 2.74, 0.681], [3.155, 2.384, -0.407], [4.311, 3.506, 1.085], [-2.879, -4.086, -2.274], [-2.892, -3.916, -0.54], [-1.319, -3.916, -1.41], [-2.568, -1.288, 0.539], [-0.472, -0.324, -1.337], [-0.852, 0.221, 1.689], [1.25, 1.133, -0.267], [0.825, 1.606, 2.698], [2.761, 2.917, 2.758], [4.899, 3.691, 0.235]],
 "forces": [[2.783, 2.486, 3.171], [-6.031, -3.45, 4.893], [3.398, 0.322, -0.157], [2.622, 1.792, -3.706], [1.443, -0.258, -6.085], [-2.31, -1.119, 3.172], [3.677, 3.647, 1.317], [-6.155, -2.307, 8.506], [0.969, -0.017, -0.964], [0.265, -0.396, -2.655], [-3.556, -0.826, 4.065], [-0.007, -1.1, -3.767], [4.604, 2.344, -2.12], [-1.49, -1.511, -2.672], [-0.094, 0.04, -0.205], [-1.174, 0.321, -0.33], [-2.272, -0.524, 3.798], [1.49, 0.319, -2.995], [0.38, -0.215, -0.92], [3.648, 0.667, -6.765], [-0.904, -0.283, 0.461], [0.26, 0.447, 1.481], [-1.547, -0.372, 2.478]]}

# C=C[C@H](C[C@H](C=C)C(=O)O)Oc1ccccc1

Energy above the relaxed shape: 1.112 eV

{"atoms": ["C", "C", "C", "C", "C", "C", "C", "C", "O", "O", "O", "C", "C", "C", "C", "C", "C", "H", "H", "H", "H", "H", "H", "H", "H", "H", "H", "H", "H", "H", "H", "H", "H"],
 "positions": [[-0.366, 3.284, -0.039], [-0.23, 2.394, 0.94], [0.124, 0.951, 0.736], [1.472, 0.631, 1.365], [1.843, -0.811, 1.418], [0.871, -1.762, 1.884], [-0.031, -2.486, 1.223], [3.232, -1.026, 1.789], [3.48, -1.262, 2.943], [4.195, -0.832, 0.865], [0.233, 0.606, -0.639], [-0.896, 0.234, -1.308], [-0.684, -0.359, -2.554], [-1.765, -0.778, -3.313], [-3.065, -0.613, -2.842], [-3.268, -0.017, -1.606], [-2.191, 0.416, -0.833], [-0.241, 2.998, -1.074], [-0.609, 4.314, 0.176], [-0.362, 2.694, 1.975], [-0.635, 0.314, 1.2], [2.233, 1.255, 0.893], [1.436, 0.888, 2.426], [1.895, -1.075, 0.14], [0.918, -1.792, 2.966], [-0.736, -3.114, 1.747], [-0.088, -2.464, 0.141], [5.037, -0.913, 1.33], [0.331, -0.484, -2.902], [-1.591, -1.239, -4.276], [-3.907, -0.941, -3.434], [-4.272, 0.128, -1.233], [-2.372, 0.906, 0.111]],
 "forces": [[0.004, -0.027, -0.026], [0.032, 0.028, 0.051], [0.024, -0.235, -0.063], [-0.263, 1.004, 1.382], [0.404, -0.994, -8.969], [-0.753, -0.534, 2.299], [0.256, 0.231, -0.3], [0.708, 0.3, 1.636], [0.832, -0.413, 0.563], [-0.506, -0.028, -0.156], [-0.003, 0.023, 0.016], [0.003, -0.018, -0.023], [0.025, 0.017, 0.042], [0.011, -0.015, -0.048], [-0.037, 0.005, 0.025], [0.04, 0.015, -0.004], [-0.017, -0.022, -0.018], [0.004, 0.004, 0.01], [-0.005, 0.004, 0.008], [0.008, -0.015, -0.022], [-0.01, 0.013, 0.002], [0.064, -0.249, 0.012], [-0.202, 0.76, 0.082], [-0.132, 0.611, 3.051], [-0.461, -0.472, 0.312], [0.065, -0.004, 0.051], [0.01, 0.036, -0.013], [-0.082, -0.031, 0.065], [-0.003, -0.004, 0.002], [-0.003, 0.008, 0.015], [0.006, -0.002, -0.002], [-0.013, -0.003, 0.006], [-0.003, 0.007, 0.012]]}